Vibrations (calculated, gas phase, harmonic)

**C/N=C(/CCCl)c1ccc(N)cc1, C10H13ClN2**

Frequencies (harmonic, cm-1): 42, 54, 65, 90, 132, 147, 198, 210, 253, 266, 293, 295, 375, 393, 415, 473, 524, 591, 604, 622, 655, 702, 742, 780, 799, 833, 837, 849, 957, 976, 993, 1016, 1035, 1078, 1093, 1099, 1122, 1146, 1164, 1180, 1201, 1240, 1293, 1306, 1313, 1324, 1357, 1391, 1439, 1462, 1475, 1495, 1496, 1511, 1556, 1624, 1656, 1674, 1703, 3022, 3043, 3079, 3095, 3113, 3119, 3172, 3172, 3182, 3189, 3191, 3572, 3676
Zero-point energy: 134.7 kcal/mol
Entropy at 298.15 K (vibrations below 60 cm^-1 counted as 60): 484.4 J/(mol K)
Rotational constants (GHz): 1.323, 0.303, 0.262

**C/N=C(/CCCl)c1ccco1, C8H10ClNO**

Frequencies (harmonic, cm-1): 27, 72, 92, 98, 181, 212, 258, 268, 273, 303, 382, 541, 554, 608, 672, 693, 765, 783, 798, 836, 891, 900, 914, 1017, 1029, 1049, 1079, 1098, 1103, 1121, 1167, 1190, 1191, 1237, 1264, 1295, 1310, 1394, 1418, 1434, 1477, 1498, 1500, 1517, 1522, 1608, 1688, 3007, 3056, 3074, 3095, 3120, 3130, 3183, 3267, 3291, 3302
Zero-point energy: 105.6 kcal/mol
Entropy at 298.15 K (vibrations below 60 cm^-1 counted as 60): 436.4 J/(mol K)
Rotational constants (GHz): 1.657, 0.492, 0.383

**C/N=C(\CCCl)c1ccco1, C8H10ClNO**

Frequencies (harmonic, cm-1): 41, 48, 60, 103, 115, 159, 192, 261, 290, 346, 404, 481, 596, 609, 682, 700, 755, 778, 809, 843, 895, 899, 914, 973, 1023, 1051, 1057, 1092, 1099, 1132, 1153, 1170, 1202, 1258, 1275, 1306, 1340, 1360, 1421, 1435, 1484, 1494, 1507, 1524, 1528, 1624, 1685, 3017, 3081, 3086, 3096, 3134, 3136, 3161, 3263, 3281, 3292
Zero-point energy: 105.4 kcal/mol
Entropy at 298.15 K (vibrations below 60 cm^-1 counted as 60): 447.5 J/(mol K)
Rotational constants (GHz): 1.305, 0.599, 0.426